# Isomers, calculated (gas phase, 298.15 K, ±0.4 kcal/mol)

## C8H14ClN5O5S

isomer,relative enthalpy (kcal/mol)
C[C@@H]([N+](=O)[O-])C(C)(C)[C@H](Nc1onnc1Cl)S(N)(=O)=O,0.0
C[C@@H]([N+](=O)[O-])C(C)(C)[C@@H](Nc1onnc1Cl)S(N)(=O)=O,0.2

## C5H6NO2PS

isomer,relative enthalpy (kcal/mol)
O=[N+]([O-])[P@@H]Cc1cccs1,0.0
O=[N+]([O-])C[P@@H]c1cccs1,2.5